Deprotonation enthalpies (calculated, isolated molecules, 298.15 K, from a machine-learned potential, ±2 kJ/mol)

CC(C)(C)N1CCN(N)CC1

| ion formed | atom | deprotonation enthalpy (kJ/mol) |
| --- | --- | --- |
| CC(C)(C)N1CCN([NH-])CC1 | N | 1636 |

C=C(COC=CC(C)=O)P(C)C

| ion formed | atom | deprotonation enthalpy (kJ/mol) |
| --- | --- | --- |
| C=C(COC=CC([CH2-])=O)P(C)C | C | 1525 |

COC(=O)c1cscc1CO

| ion formed | atom | deprotonation enthalpy (kJ/mol) |
| --- | --- | --- |
| COC(=O)c1cscc1C[O-] | O | 1548 |

COC(=O)C(CCN)C(=O)NCC1CC1

| ion formed | atom | deprotonation enthalpy (kJ/mol) |
| --- | --- | --- |
| COC(=O)[C-](CCN)C(=O)NCC1CC1 | C | 1426 |
| COC(=O)C(CCN)C(=O)[N-]CC1CC1 | N | 1475 |
| COC(=O)C(CC[NH-])C(=O)NCC1CC1 | N | 1630 |

CSc1cocc1C=Nc1cc(CO)ccc1C=O

| ion formed | atom | deprotonation enthalpy (kJ/mol) |
| --- | --- | --- |
| CSc1cocc1C=Nc1cc(C[O-])ccc1C=O | O | 1501 |

CC(=O)c1ccc(-c2ccccc2)nn1

| ion formed | atom | deprotonation enthalpy (kJ/mol) |
| --- | --- | --- |
| [CH2-]C(=O)c1ccc(-c2ccccc2)nn1 | C | 1492 |

O=S(=O)(NCCl)c1cccc(Cl)c1

| ion formed | atom | deprotonation enthalpy (kJ/mol) |
| --- | --- | --- |
| O=S(=O)([N-]CCl)c1cccc(Cl)c1 | N | 1370 |